## Proton affinities (calculated, gas phase, 298.15 K, machine-learned potential, ±0.02 eV)

### COC(C)=NO

ion formed	atom	proton affinity (eV)
COC(C)=[NH+]O	N	9.182
COC(C)=N[OH2+]	O	8.102
C[OH+]C(C)=NO	O	7.943

### C#CCC=Cc1cccc(OC(C)=O)c1

ion formed	atom	proton affinity (eV)
C#CCC=Cc1cccc([OH+]C(C)=O)c1	O	7.892

### NCC=Cc1cccc(CN)c1

ion formed	atom	proton affinity (eV)
NCc1cccc(C=CC[NH3+])c1	N	10.035
NCC=Cc1cccc(C[NH3+])c1	N	9.981